# Computed bond dissociation enthalpies (isolated molecules, 298.15 K, some bonds left out, ±3 kJ/mol)

## O=C(Cc1cccs1)c1ccccc1

bond: radicals formed, bond dissociation enthalpy (kJ/mol)
C-C: O=[C]c1ccccc1 + [CH2]c1cccs1, 287
C-C: [CH2]C(=O)c1ccccc1 + [c]1cccs1, 425
C-C: O=[C]Cc1cccs1 + [c]1ccccc1, 412
C-H: O=C([CH]c1cccs1)c1ccccc1 + [H], 334
C-H: O=C(Cc1[c]ccs1)c1ccccc1 + [H], 483
C-H: O=C(Cc1c[c]cs1)c1ccccc1 + [H], 483
C-H: O=C(Cc1cc[c]s1)c1ccccc1 + [H], 493
C-H: O=C(Cc1cccs1)c1[c]cccc1 + [H], 467
C-H: O=C(Cc1cccs1)c1c[c]ccc1 + [H], 472
C-H: O=C(Cc1cccs1)c1cc[c]cc1 + [H], 472

## O=C(Cc1ccncc1)Oc1ccccc1

C-C: [CH2]C(=O)Oc1ccccc1 + [c]1ccncc1, 410
C-O: O=[C]Cc1ccncc1 + [O]c1ccccc1, 320
C-O: [O]C(=O)Cc1ccncc1 + [c]1ccccc1, 422
C-H: O=C([CH]c1ccncc1)Oc1ccccc1 + [H], 359
C-H: O=C(Cc1[c]cncc1)Oc1ccccc1 + [H], 475
C-H: O=C(Cc1c[c]ncc1)Oc1ccccc1 + [H], 449
C-H: O=C(Cc1ccncc1)Oc1[c]cccc1 + [H], 478
C-H: O=C(Cc1ccncc1)Oc1c[c]ccc1 + [H], 473
C-H: O=C(Cc1ccncc1)Oc1cc[c]cc1 + [H], 474